Calculated electron affinities of radicals (isolated molecules, 298.15 K, machine-learned potential, ±3 kJ/mol)

radical	anion	electron affinity (kJ/mol)
COC1CCCCC1C[NH]	COC1CCCCC1C[NH-]	88
CN(CC(=O)C1CCC[N]C1)C1(CCO)CCCSC1	CN(CC(=O)C1CCC[N-]C1)C1(CCO)CCCSC1	98
[NH]c1ncccc1C1CC1	[NH-]c1ncccc1C1CC1	191
CN([CH]C(=O)C1CCCNC1)C1(CCO)CCCSC1	CN([CH-]C(=O)C1CCCNC1)C1(CCO)CCCSC1	195
CN(CC(=O)[C]1CCCNC1)C1(CCO)CCCSC1	CN(CC(=O)[C-]1CCCNC1)C1(CCO)CCCSC1	200
[CH2]S(=O)c1ccno1	[CH2-]S(=O)c1ccno1	224
[CH2]S(=O)(=O)c1cccc(NC(=O)CC#N)c1	[CH2-]S(=O)(=O)c1cccc(NC(=O)CC#N)c1	249
CN(CC(=O)C1CCCNC1)C1(CC[O])CCCSC1	CN(CC(=O)C1CCCNC1)C1(CC[O-])CCCSC1	252
CS(=O)(=O)c1cccc(NC(=O)[CH]C#N)c1	CS(=O)(=O)c1cccc(NC(=O)[CH-]C#N)c1	315
CS(=O)(=O)c1cccc([N]C(=O)CC#N)c1	CS(=O)(=O)c1cccc([N-]C(=O)CC#N)c1	356